Reaction energies (computed, gas phase, 298.15 K, machine-learned potential, ±0.6 kcal/mol):

{"reaction": "CSCC=CO + BrBr (bromine) ⇌ CSCC(Br)C(O)Br", "delta_h_kcal_per_mol": -26.5}
{"reaction": "CSCC=CO + [H][H] (hydrogen) ⇌ CSCCCO", "delta_h_kcal_per_mol": -23.7}
{"reaction": "CSCC=CO + ClCl (chlorine) ⇌ CSC(Cl)C=CO + Cl (hydrogen chloride)", "delta_h_kcal_per_mol": -27.1}
{"reaction": "CSCC=CO + C (methane) ⇌ CC=CO + CSC (dimethyl sulfide)", "delta_h_kcal_per_mol": 6.0}
{"reaction": "CSCC=CO + OO (hydrogen peroxide) ⇌ CS(=O)CC=CO + O (water)", "delta_h_kcal_per_mol": -56.0}
{"reaction": "CSCC=CO + Cl (hydrogen chloride) ⇌ CSCC(Cl)CO", "delta_h_kcal_per_mol": -10.9}
{"reaction": "CSCC=CO + Br (hydrogen bromide) ⇌ CSCCC(O)Br", "delta_h_kcal_per_mol": -16.1}
{"reaction": "CSCC=CO + Cl (hydrogen chloride) ⇌ CSCCC(O)Cl", "delta_h_kcal_per_mol": -14.5}
{"reaction": "CSCC=CP(C)C + BrBr (bromine) ⇌ CSCC(Br)C(Br)P(C)C", "delta_h_kcal_per_mol": -25.0}
{"reaction": "CSCC=CP(C)C + C (methane) ⇌ CC=CP(C)C + CSC (dimethyl sulfide)", "delta_h_kcal_per_mol": 3.9}
{"reaction": "CSCC=CP(C)C + C=CC=C (1,3-butadiene) ⇌ CSCC1CC=CCC1P(C)C", "delta_h_kcal_per_mol": -35.9}
{"reaction": "CSCC=CP(C)C + Cl (hydrogen chloride) ⇌ CSCC(Cl)CP(C)C", "delta_h_kcal_per_mol": -13.9}
{"reaction": "CSCC=CP(C)C + ClCl (chlorine) ⇌ CSC(Cl)C=CP(C)C + Cl (hydrogen chloride)", "delta_h_kcal_per_mol": -27.5}
{"reaction": "CSCC=CP(C)C + Br (hydrogen bromide) ⇌ CSCC(Br)CP(C)C", "delta_h_kcal_per_mol": -15.9}
{"reaction": "CSCC=CP(C)C + OO (hydrogen peroxide) ⇌ CP(C)C=CCS(C)=O + O (water)", "delta_h_kcal_per_mol": -52.1}
{"reaction": "CSCC=CP(C)C + O (water) ⇌ CSCCC(O)P(C)C", "delta_h_kcal_per_mol": -6.5}
{"reaction": "CSCC=C[N+](=O)[O-] + C (methane) ⇌ C=C[N+](=O)[O-] + CCSC", "delta_h_kcal_per_mol": 6.1}
{"reaction": "CSCC=C[N+](=O)[O-] + Cl (hydrogen chloride) ⇌ CSCCC(Cl)[N+](=O)[O-]", "delta_h_kcal_per_mol": -10.7}
{"reaction": "CSCC=C[N+](=O)[O-] + C (methane) ⇌ CC=C[N+](=O)[O-] + CSC (dimethyl sulfide)", "delta_h_kcal_per_mol": 2.7}
{"reaction": "CSCC=C[N+](=O)[O-] + BrBr (bromine) ⇌ CSCC(Br)C(Br)[N+](=O)[O-]", "delta_h_kcal_per_mol": -20.9}
{"reaction": "CSCC=C[N+](=O)[O-] + ClCl (chlorine) ⇌ CSC(Cl)C=C[N+](=O)[O-] + Cl (hydrogen chloride)", "delta_h_kcal_per_mol": -26.8}
{"reaction": "CSCC=C[N+](=O)[O-] + 3 [H][H] (hydrogen) ⇌ CSCC=CN + 2 O (water)", "delta_h_kcal_per_mol": -110.0}
{"reaction": "CSCC=C[N+](=O)[O-] + C=CC=C (1,3-butadiene) ⇌ CSCC1CC=CCC1[N+](=O)[O-]", "delta_h_kcal_per_mol": -42.3}
{"reaction": "CSCC=C[N+](=O)[O-] + Br (hydrogen bromide) ⇌ CSCC(Br)C[N+](=O)[O-]", "delta_h_kcal_per_mol": -16.5}
{"reaction": "C[Si](C)(C)C=CCF + ClCl (chlorine) ⇌ C[Si](C)(C)C=CC(F)Cl + Cl (hydrogen chloride)", "delta_h_kcal_per_mol": -31.0}
{"reaction": "C[Si](C)(C)C=CCF + O (water) ⇌ C[Si](C)(C)CC(O)CF", "delta_h_kcal_per_mol": -13.9}
{"reaction": "C[Si](C)(C)C=CCF + Cl (hydrogen chloride) ⇌ C[Si](C)(C)CC(Cl)CF", "delta_h_kcal_per_mol": -17.0}
{"reaction": "C[Si](C)(C)C=CCF + C (methane) ⇌ C=C[Si](C)(C)C + CCF", "delta_h_kcal_per_mol": 2.8}
{"reaction": "C[Si](C)(C)C=CCF + BrBr (bromine) ⇌ C[Si](C)(C)C(Br)C(Br)CF", "delta_h_kcal_per_mol": -29.8}
{"reaction": "C[Si](C)(C)C=CCF + [H][H] (hydrogen) ⇌ C[Si](C)(C)CCCF", "delta_h_kcal_per_mol": -30.4}
{"reaction": "C[Si](C)(C)C=CCF + ClCl (chlorine) ⇌ C[Si](C)(C=CCF)CCl + Cl (hydrogen chloride)", "delta_h_kcal_per_mol": -26.9}
{"reaction": "C[Si](C)(C)C=CCF + C=CC=C (1,3-butadiene) ⇌ C[Si](C)(C)C1CC=CCC1CF", "delta_h_kcal_per_mol": -38.0}